**Proton affinities of CC#CC1CCCC1=O, calculated (isolated molecules, 298.15 K, ±0.5 kcal/mol)**

ion formed	atom	proton affinity (kcal/mol)
CC#CC1CCCC1=[OH+]	O	203.2